Calculated positions (pm) and forces (nN, ±0.014), distorted molecules. Atoms in the order of the SMILES, hydrogens last

C=CC[C@H]1C[C@@H]1/C=C/[N+](=O)[O-]:

Energy above the relaxed shape: 1301 zJ

Positions:
C1 -129.4 -219.0 -50.7
C2 -72.9 -253.2 46.4
C3 8.6 -162.3 159.5
C4 17.7 -20.7 144.9
C5 124.0 71.3 172.2
C6 68.2 59.2 4.2
C7 27.9 152.1 -53.3
C8 35.4 170.4 -185.2
N9 -27.3 295.7 -232.1
O10 -8.7 284.4 -356.3
O11 -103.5 372.1 -181.4
H12 -197.2 -267.4 -115.1
H13 -146.7 -104.9 -43.7
H14 -65.1 -357.2 75.9
H15 -22.5 -218.4 242.7
H16 111.6 -214.0 123.6
H17 -84.1 32.8 156.6
H18 92.4 157.2 216.2
H19 195.1 -15.4 204.8
H20 131.0 -32.2 -29.8
H21 -40.0 215.1 15.1
H22 75.8 121.9 -258.7

Forces:
C1 -11.604 13.049 -14.491
C2 11.586 -6.004 19.587
C3 3.666 -8.004 -8.489
C4 -10.127 7.599 -2.068
C5 2.149 -8.616 -3.185
C6 17.065 -33.326 21.029
C7 -13.412 23.363 -11.061
C8 -5.010 8.586 8.299
N9 1.127 -6.356 -6.281
O10 -0.677 3.443 -0.636
O11 -0.137 1.357 2.404
H12 -0.125 -1.501 -1.202
H13 0.529 -2.296 -2.016
H14 0.427 -0.342 0.160
H15 -0.249 0.777 3.055
H16 -2.343 2.105 2.251
H17 1.786 -1.837 0.445
H18 0.194 3.762 2.310
H19 0.877 4.979 -0.792
H20 -1.191 3.517 -0.935
H21 1.617 0.188 -2.709
H22 3.851 -4.444 -5.674

C=C/C=C/CO[C@H](C=C)Oc1ccccc1:

Energy above the relaxed shape: 40 zJ

Positions:
C1 259.6 233.3 -140.6
C2 226.3 117.1 -198.1
C3 91.1 64.2 -196.0
C4 55.8 -55.4 -245.1
C5 -86.4 -111.4 -244.0
O6 -94.3 -219.9 -146.8
C7 -59.4 -188.7 -15.8
C8 -63.5 -315.4 63.5
C9 -128.0 -328.1 179.1
O10 -150.7 -91.7 34.1
C11 -98.7 17.0 98.5
C12 -169.1 136.5 85.6
C13 -122.7 251.1 148.6
C14 -5.8 247.6 224.2
C15 63.1 127.7 237.7
C16 16.8 11.7 176.2
H17 185.0 293.2 -89.9
H18 361.0 270.3 -142.2
H19 302.1 57.6 -247.7
H20 15.4 126.5 -149.1
H21 130.8 -120.0 -289.6
H22 -152.0 -29.5 -204.6
H23 -117.4 -147.5 -332.0
H24 40.8 -144.5 -13.3
H25 -7.8 -397.6 20.6
H26 -184.1 -245.7 220.9
H27 -126.2 -421.4 233.5
H28 -259.2 137.5 25.8
H29 -177.7 343.6 138.1
H30 30.6 337.0 272.8
H31 153.0 123.4 297.6
H32 69.0 -81.9 190.4

Forces:
C1 -0.060 -0.041 -0.005
C2 0.054 -0.047 0.126
C3 -0.338 -0.091 0.070
C4 -0.955 -0.740 -1.040
C5 2.830 4.114 8.555
O6 -0.345 -0.435 -1.154
C7 0.038 0.380 -0.443
C8 -0.031 0.000 -0.073
C9 0.031 -0.019 -0.003
O10 -0.001 0.049 0.000
C11 0.004 0.023 0.023
C12 -0.018 -0.020 -0.014
C13 -0.017 0.003 -0.012
C14 0.049 0.026 0.038
C15 -0.007 0.021 0.007
C16 -0.009 -0.052 -0.006
H17 0.007 0.008 0.011
H18 0.026 0.012 -0.024
H19 -0.003 -0.010 -0.007
H20 -0.009 0.028 -0.066
H21 0.155 0.065 0.030
H22 0.384 -1.045 -1.087
H23 -1.757 -2.279 -4.911
H24 0.008 0.012 0.020
H25 -0.005 -0.007 -0.001
H26 -0.004 -0.001 0.002
H27 -0.010 0.035 -0.011
H28 0.017 0.005 0.008
H29 0.000 0.000 -0.002
H30 -0.017 -0.019 -0.021
H31 -0.006 0.004 -0.012
H32 -0.011 0.021 -0.002

CN(C)CC[C@H](Br)[Si](C)(C)C:

Energy above the relaxed shape: 89 zJ

Positions:
C1 -159.3 261.2 61.9
N2 -176.1 170.9 -60.0
C3 -276.1 231.2 -143.7
C4 -215.6 35.0 -24.1
C5 -100.2 -43.2 32.4
C6 22.5 -57.0 -58.4
Br7 -25.5 -161.3 -214.3
Si8 176.5 -126.3 17.1
C9 225.9 -17.6 163.1
C10 141.5 -298.8 83.5
C11 314.2 -131.5 -108.3
H12 -74.6 215.4 126.0
H13 -253.6 263.7 118.7
H14 -129.1 356.9 26.1
H15 -240.8 335.3 -177.5
H16 -285.5 172.7 -238.2
H17 -372.3 243.3 -99.8
H18 -300.3 36.5 52.2
H19 -247.4 -14.0 -111.0
H20 -135.3 -144.0 61.5
H21 -64.0 -1.4 128.8
H22 38.1 48.9 -99.9
H23 235.6 87.2 128.6
H24 322.4 -50.8 201.8
H25 153.7 -17.1 241.9
H26 108.8 -362.4 0.7
H27 226.1 -342.2 124.6
H28 65.3 -295.9 158.0
H29 334.2 -29.2 -146.8
H30 286.2 -195.1 -193.7
H31 406.9 -166.2 -65.9

Forces:
C1 1.696 -4.834 -0.291
N2 0.209 1.571 2.195
C3 2.205 1.921 -3.952
C4 -0.025 1.923 3.140
C5 1.170 -1.731 2.083
C6 -1.291 3.747 -0.808
Br7 -0.149 -0.494 -0.755
Si8 0.986 -0.895 1.409
C9 0.620 0.850 -1.782
C10 -1.740 1.526 -2.775
C11 -0.633 1.151 -1.029
H12 -2.314 1.466 -1.369
H13 0.395 0.304 0.037
H14 0.146 1.088 -0.103
H15 -0.750 -2.249 0.934
H16 -0.110 0.491 1.148
H17 -1.674 -0.025 1.021
H18 1.081 -0.197 -1.244
H19 -1.104 -0.963 -2.060
H20 0.045 0.512 -0.400
H21 -0.383 0.152 -0.801
H22 0.129 -2.304 0.723
H23 0.192 -0.647 0.304
H24 -0.117 0.140 0.082
H25 -0.728 -0.243 0.914
H26 -0.142 0.010 0.229
H27 2.803 -1.256 1.360
H28 -1.026 -0.045 0.847
H29 -0.261 -0.843 0.172
H30 0.280 0.324 0.440
H31 0.486 -0.452 0.335

O=C(O)CCO[SiH2]Oc1ccccc1:

Energy above the relaxed shape: 354 zJ

Positions:
O1 -100.3 244.7 -66.9
C2 -156.6 137.7 -17.5
O3 -129.0 87.4 100.9
C4 -257.8 75.9 -108.9
C5 -215.1 -76.1 -120.5
O6 -100.2 -86.9 -199.7
Si7 22.5 -192.6 -183.6
O8 81.4 -195.1 -32.9
C9 130.1 -83.8 37.0
C10 171.5 36.7 -21.9
C11 207.6 135.7 60.5
C12 219.6 132.7 199.8
C13 180.9 5.6 252.4
C14 127.6 -92.8 184.9
H15 -62.1 141.6 127.4
H16 -357.4 71.6 -48.7
H17 -276.7 116.7 -203.9
H18 -210.1 -119.1 -25.0
H19 -297.3 -134.2 -177.4
H20 120.6 -151.0 -277.6
H21 -32.6 -336.1 -209.4
H22 160.9 40.1 -129.6
H23 236.5 232.1 11.3
H24 251.9 212.2 260.0
H25 183.7 -7.9 364.8
H26 106.0 -200.9 231.5

Forces:
O1 -2.314 -6.514 4.680
C2 2.056 9.171 -7.587
O3 -5.031 -3.599 -2.628
C4 -2.033 -6.052 5.989
C5 -4.457 0.668 -4.581
O6 1.177 0.495 0.314
Si7 -2.718 -2.408 -0.494
O8 1.293 1.804 2.081
C9 -1.131 -0.952 3.218
C10 -2.762 -6.392 -1.316
C11 3.282 7.932 1.371
C12 -2.116 -5.203 -2.918
C13 1.778 5.502 7.707
C14 -1.130 -8.693 -6.737
H15 5.374 3.692 2.984
H16 2.268 0.184 -1.654
H17 0.683 1.600 -1.296
H18 0.921 -0.902 2.224
H19 1.532 1.524 1.496
H20 1.028 0.381 -1.108
H21 1.060 1.878 0.471
H22 0.571 1.062 0.128
H23 -0.555 -1.400 0.700
H24 0.596 1.340 0.763
H25 0.240 0.418 -2.111
H26 0.387 4.461 -1.699

N#CCNC(=S)Nc1ccc(F)cc1:

Energy above the relaxed shape: 1427 zJ

Positions:
N1 310.4 -225.8 211.1
C2 218.0 -260.6 144.5
C3 93.9 -289.2 55.0
N4 26.4 -169.4 18.8
C5 -95.2 -183.5 -20.9
S6 -166.0 -326.7 -34.7
N7 -158.0 -70.2 -63.9
C8 -104.1 78.6 -66.9
C9 -44.5 82.9 77.5
C10 2.4 241.9 78.8
C11 8.3 311.4 -21.8
F12 49.5 452.3 -19.1
C13 -19.1 280.4 -152.2
C14 -78.8 152.5 -152.1
H15 125.0 -360.9 -25.6
H16 38.5 -360.0 115.9
H17 97.1 -95.8 44.9
H18 -249.5 -73.8 -118.0
H19 -60.9 66.9 167.8
H20 54.5 291.8 193.6
H21 -32.1 342.3 -233.3
H22 -100.0 116.9 -250.6

Forces:
N1 -4.193 -1.782 -2.940
C2 1.768 2.007 0.519
C3 4.354 -4.213 2.463
N4 9.485 -0.521 3.783
C5 -3.823 4.752 -3.328
S6 -2.329 -3.464 -0.325
N7 -3.663 5.934 -4.741
C8 -2.347 -26.869 32.092
C9 2.303 17.352 -18.325
C10 1.987 -12.984 20.144
C11 3.115 15.439 -13.634
F12 -0.669 -3.404 1.470
C13 -2.536 -4.771 4.247
C14 5.031 16.487 -24.776
H15 -0.093 1.957 0.158
H16 -1.119 0.656 0.426
H17 -3.847 0.240 -1.748
H18 3.003 -1.421 2.082
H19 -3.205 -4.806 12.075
H20 -3.111 -2.553 -6.066
H21 0.715 2.205 -2.331
H22 -0.827 -0.239 -1.248

O=C(O)CC(=O)OO:

Energy above the relaxed shape: 713 zJ

Positions:
O1 -67.8 61.4 -179.6
C2 -102.7 -41.6 -92.8
O3 -180.6 -112.9 -145.7
C4 -56.5 -59.8 29.2
C5 83.9 11.9 62.3
O6 201.9 -8.5 28.3
O7 51.8 132.9 120.7
O8 171.0 211.0 155.1
H9 -221.8 -85.5 -218.4
H10 -131.8 -47.4 94.1
H11 -8.0 -191.6 18.5
H12 231.8 143.0 117.2

Forces:
O1 -0.687 -5.604 7.953
C2 7.838 20.277 -16.606
O3 -7.731 -15.821 4.479
C4 14.477 -8.389 5.995
C5 1.157 3.807 -2.030
O6 -5.482 -1.126 1.724
O7 -0.527 -1.617 0.492
O8 -0.685 -2.287 -1.122
H9 -2.977 3.723 -7.542
H10 -3.486 0.177 5.053
H11 -2.910 5.756 1.374
H12 1.012 1.102 0.231